**Conformers of CCCNC(=O)[C@@H](N)N(C)C (computed, isolated molecules, atoms numbered as in the SMILES, hydrogens last, ±0.4 kJ/mol)**

conformer  shape                                                                                                                       relative energy (kJ/mol)
1          C1-C2-C3-N4 -64°; C2-C3-N4-C5 -83°; C3-N4-C5-O6 -5°; N4-C5-C7-N8 -166°; C5-C7-N8-H21 -129°; hydrogen bond N8-H···O6 2.12 Å  0.0
2          C1-C2-C3-N4 179°; C2-C3-N4-C5 -80°; C3-N4-C5-O6 -5°; N4-C5-C7-N8 -165°; C5-C7-N8-H21 -130°; hydrogen bond N8-H···O6 2.12 Å  0.5
3          C1-C2-C3-N4 -178°; C2-C3-N4-C5 85°; C3-N4-C5-O6 1°; N4-C5-C7-N8 -161°; C5-C7-N8-H21 -132°; hydrogen bond N8-H···O6 2.13 Å   1.9
4          C1-C2-C3-N4 62°; C2-C3-N4-C5 130°; C3-N4-C5-O6 -2°; N4-C5-C7-N8 -162°; C5-C7-N8-H21 -132°; hydrogen bond N8-H···O6 2.13 Å   3.9
5          C1-C2-C3-N4 180°; C2-C3-N4-C5 83°; C3-N4-C5-O6 5°; N4-C5-C7-N8 -16°; C5-C7-N8-H21 -74°                                      9.4